# Computed bond dissociation enthalpy by substituent (isolated molecules, 298.15 K, ±2 kJ/mol)

substituent	molecule	product	bond dissociation enthalpy (kJ/mol)
ethyl	CCCOC(=O)OCCC	[CH2]CC + CCCOC([O])=O	375.9
H	CCCOC(=O)OC	[CH2]CC + COC([O])=O	377.9
propynyl	CC#CCOC(=O)OCCC	CC#CCOC([O])=O + [CH2]CC	378.1
phenoxy	CCCOC(=O)OCOc1ccccc1	[CH2]CC + [O]C(=O)OCOc1ccccc1	378.9
acetyl	CCCOC(=O)OCC(C)=O	[CH2]CC + CC(=O)COC([O])=O	383.8
hydroxy	CCCOC(=O)OCO	[CH2]CC + [O]C(=O)OCO	385.3
bromo	CCCOC(=O)OCBr	[CH2]CC + [O]C(=O)OCBr	386.2

substituent	molecule	product	bond dissociation enthalpy (kJ/mol)
methylthio	C=CCOC(=O)C(O)SC	C=CCOC(=O)C([O])SC + [H]	443.3
hydroxy	C=CCOC(=O)C(O)O	C=CCOC(=O)C([O])O + [H]	444.5
mercapto	C=CCOC(=O)C(O)S	C=CCOC(=O)C([O])S + [H]	447.2
acetyl	C=CCOC(=O)C(O)C(C)=O	C=CCOC(=O)C([O])C(C)=O + [H]	453.9
fluoro	C=CCOC(=O)C(O)F	C=CCOC(=O)C([O])F + [H]	454.7
acetoxy	C=CCOC(=O)C(O)OC(C)=O	C=CCOC(=O)C([O])OC(C)=O + [H]	454.8
amino	C=CCOC(=O)C(N)O	C=CCOC(=O)C(N)[O] + [H]	455.2
tert-butyl	C=CCOC(=O)C(O)C(C)(C)C	C=CCOC(=O)C([O])C(C)(C)C + [H]	456.4
acetamido	C=CCOC(=O)C(O)NC(C)=O	C=CCOC(=O)C([O])NC(C)=O + [H]	458.8
H	C=CCOC(=O)CO	C=CCOC(=O)C[O] + [H]	458.9
aminomethyl	C=CCOC(=O)C(O)CN	C=CCOC(=O)C([O])CN + [H]	459.4
formyl	C=CCOC(=O)C(O)C=O	C=CCOC(=O)C([O])C=O + [H]	459.9
methyl	C=CCOC(=O)C(C)O	C=CCOC(=O)C(C)[O] + [H]	460.7
carbamoyl	C=CCOC(=O)C(O)C(N)=O	C=CCOC(=O)C([O])C(N)=O + [H]	460.7
ethyl	C=CCOC(=O)C(O)CC	C=CCOC(=O)C([O])CC + [H]	461.0
isopropyl	C=CCOC(=O)C(O)C(C)C	C=CCOC(=O)C([O])C(C)C + [H]	461.0
cyclopropyl	C=CCOC(=O)C(O)C1CC1	C=CCOC(=O)C([O])C1CC1 + [H]	461.4
phenyl	C=CCOC(=O)C(O)c1ccccc1	C=CCOC(=O)C([O])c1ccccc1 + [H]	462.2
dimethylamino	C=CCOC(=O)C(O)N(C)C	C=CCOC(=O)C([O])N(C)C + [H]	462.7
methoxy	C=CCOC(=O)C(O)OC	C=CCOC(=O)C([O])OC + [H]	462.9
hydroxymethyl	C=CCOC(=O)C(O)CO	C=CCOC(=O)C([O])CO + [H]	463.3
chloro	C=CCOC(=O)C(O)Cl	C=CCOC(=O)C([O])Cl + [H]	463.6
benzyl	C=CCOC(=O)C(O)Cc1ccccc1	C=CCOC(=O)C([O])Cc1ccccc1 + [H]	463.7
vinyl	C=CCOC(=O)C(O)C=C	C=CCOC(=O)C([O])C=C + [H]	464.6
nitro	C=CCOC(=O)C(O)[N+](=O)[O-]	C=CCOC(=O)C([O])[N+](=O)[O-] + [H]	465.0
methoxycarbonyl	C=CCOC(=O)C(O)C(=O)OC	C=CCOC(=O)C([O])C(=O)OC + [H]	465.4
ethynyl	C#CC(O)C(=O)OCC=C	C#CC([O])C(=O)OCC=C + [H]	466.3
carboxy	C=CCOC(=O)C(O)C(=O)O	C=CCOC(=O)C([O])C(=O)O + [H]	469.5
cyano	C=CCOC(=O)C(O)C#N	C=CCOC(=O)C([O])C#N + [H]	469.8
trifluoromethyl	C=CCOC(=O)C(O)C(F)(F)F	C=CCOC(=O)C([O])C(F)(F)F + [H]	471.3

substituent	molecule	product	bond dissociation enthalpy (kJ/mol)
dihydroxyboryl	NCC(CO)B(O)O	[CH2]C(CN)B(O)O + [OH]	393.7
chloro	NCC(Cl)CO	[CH2]C(Cl)CN + [OH]	397.7
4-nitrophenyl	NCC(CO)c1ccc([N+](=O)[O-])cc1	[CH2]C(CN)c1ccc([N+](=O)[O-])cc1 + [OH]	401.4
trifluoromethyl	NCC(CO)C(F)(F)F	[CH2]C(CN)C(F)(F)F + [OH]	402.8
methoxymethyl	COCC(CN)CO	[CH2]C(CN)COC + [OH]	403.1
acetoxy	CC(=O)OC(CN)CO	[CH2]C(CN)OC(C)=O + [OH]	404.4
H	NCCCO	[CH2]CCN + [OH]	405.8
methyl	CC(CN)CO	[CH2]C(C)CN + [OH]	406.9